## Enthalpies of isomers (computed, isolated molecules, 298.15 K)

### C14H17BrN4 (±3 kJ/mol)

| isomer | enthalpy above the lowest of these (kJ/mol) |
| --- | --- |
| CC(C)(C)c1cc(CCc2ccc(Br)nn2)cnn1 | 209.3 |
| CC(C)(C)c1ncc(Cc2ncccc2N)c(Br)n1 | 0.0 |

### C13H18ClN5O5 (±1.4 kJ/mol)

| isomer | enthalpy above the lowest of these (kJ/mol) |
| --- | --- |
| COC(=O)[C@@H]1CC[C@@](C)(NC(=O)c2ncn[nH]2)[C@@H](Cl)[C@H](C(=O)O)N1 | 8.5 |
| COC(=O)[C@@H]1CC[C@@](C)(NC(=O)c2ncn[nH]2)[C@H](Cl)[C@H](C(=O)O)N1 | 7.3 |
| COC(=O)[C@@H]1CC[C@](C)(NC(=O)c2ncn[nH]2)[C@@H](Cl)[C@@H](C(=O)O)N1 | 3.6 |
| COC(=O)[C@@H]1CC[C@@](C)(NC(=O)c2ncn[nH]2)[C@@H](Cl)[C@@H](C(=O)O)N1 | 0.0 |